## Reaction enthalpies from bond strengths (computed, isolated molecules, 298.15 K, bond dissociation enthalpies in kJ/mol, ±2 kJ/mol)

CN(C)c1c[nH]c(C(=O)O)n1 + N → CN(C)c1c[nH]c(C(N)=O)n1 + O: ΔH -18.5 kJ/mol
  broken: C-O in CN(C)c1c[nH]c(C(=O)O)n1 468.6, N-H in N 448.6
  formed: C-N in CN(C)c1c[nH]c(C(N)=O)n1 439.3, O-H in O 496.4

CN(C)c1c[nH]c(C=O)n1 + F → CN(C)c1c[nH]c(F)n1 + C=O: ΔH 105.1 kJ/mol
  broken: C-C in CN(C)c1c[nH]c(C=O)n1 445.5, F-H in F 570.3
  formed: C-F in CN(C)c1c[nH]c(F)n1 542.2, C-H in C=O 368.5

CN(C)c1c[nH]c(F)n1 + Cl → CN(C)c1c[nH]c(Cl)n1 + F: ΔH -12.2 kJ/mol
  broken: C-F in CN(C)c1c[nH]c(F)n1 542.2, Cl-H in Cl 431.1
  formed: C-Cl in CN(C)c1c[nH]c(Cl)n1 415.2, F-H in F 570.3